Computed conformers (isolated molecules, atoms numbered as in the SMILES, hydrogens last, machine-learned potential, ±0.1 kcal/mol):

C=C/C=C/F

conformer,shape,energy above the lowest (kcal/mol)
1,C1-C2-C3-C4 -180°,0.00
2,C1-C2-C3-C4 39°,2.76

C=C/C=C\F

conformer,shape,energy above the lowest (kcal/mol)
1,C1-C2-C3-C4 179°,0.00
2,C1-C2-C3-C4 1°,2.54

C=C/C=C/NC(C)=O

conformer,shape,energy above the lowest (kcal/mol)
1,C1-C2-C3-C4 -180°; C3-C4-N5-C6 -180°; C4-N5-C6-C7 178°,0.00
2,C1-C2-C3-C4 -180°; C3-C4-N5-C6 -180°; C4-N5-C6-C7 0°,1.33
3,C1-C2-C3-C4 -179°; C3-C4-N5-C6 1°; C4-N5-C6-C7 178°,2.02
4,C1-C2-C3-C4 32°; C3-C4-N5-C6 -177°; C4-N5-C6-C7 -178°,3.10
5,C1-C2-C3-C4 33°; C3-C4-N5-C6 -173°; C4-N5-C6-C7 -2°,4.24

C=C/C=C/N[N+](=O)[O-]

conformer,shape,energy above the lowest (kcal/mol)
1,C1-C2-C3-C4 179°; C3-C4-N5-N6 -163°; C4-N5-N6-O7 -17°,0.00
2,C1-C2-C3-C4 -180°; C3-C4-N5-N6 0°; C4-N5-N6-O7 0°,2.08
3,C1-C2-C3-C4 32°; C3-C4-N5-N6 -153°; C4-N5-N6-O7 -19°,2.78
4,C1-C2-C3-C4 36°; C3-C4-N5-N6 21°; C4-N5-N6-O7 164°,4.89